**Enthalpies of isomers (calculated, isolated molecules, 298.15 K)**

C8H18BrNO2SSi (±0.01 eV):

isomer	enthalpy above the lowest of these (eV)
C[Si](C)(CS(N)(=O)=O)[C@H]1CCC[C@@H]1Br	0.013
C[Si](C)(CS(N)(=O)=O)[C@H]1CCC[C@H]1Br	0.000

C12H13NO2 (±0.011 eV):

isomer	enthalpy above the lowest of these (eV)
CC(=O)C[C@H]1NC(=O)[C@@H]1c1ccccc1	0.028
CC(=O)C[C@H]1NC(=O)[C@H]1c1ccccc1	0.000

C17H19F3O3 (±0.04 eV):

isomer	enthalpy above the lowest of these (eV)
CC(C)c1c([C@H](O)[C@H](C)O)c(OC(F)(F)F)cc2ccccc12	0.376
O=C(O[C@H]1CO[C@@H]2CCCC[C@H]2C1)c1ccccc1C(F)(F)F	0.000

C4H9NO (±0.007 eV):

isomer	enthalpy above the lowest of these (eV)
N[C@H]1CC[C@@H]1O	0.009
N[C@H]1CC[C@H]1O	0.000

C15H16 (±0.011 eV):

isomer	enthalpy above the lowest of these (eV)
C=C[C@@H]1C=C[C@@H](Cc2ccccc2)C=C1	0.052
C=C[C@@H]1C=C[C@H](Cc2ccccc2)C=C1	0.000

C7H8O2 (±0.008 eV):

isomer	enthalpy above the lowest of these (eV)
C#C[C@H]1C[C@@H]1OC(C)=O	0.007
C#C[C@H]1C[C@H]1OC(C)=O	0.000

C17H20O4S (±0.014 eV):

isomer	enthalpy above the lowest of these (eV)
COC(=O)c1ccccc1OC(=O)[C@]12CCC[C@@H]1CCCS2	0.093
COC(=O)c1ccccc1OC(=O)[C@]12CCC[C@H]1CCCS2	0.000

C10H18O (±0.02 eV):

isomer	enthalpy above the lowest of these (eV)
C1CC[C@H]2CCCC[C@@H]2OC1	0.135
CC(C)C1(C=O)CCCCC1	0.000